Computed positions (Å) and forces (eV/Å, ±0.009), one bond to hydrogen stretched or pressed. Atoms in the order of the SMILES, hydrogens last

molecule	bond	relaxed length (Å)	length (Å)	force on H, away from its neighbour (eV/Å)	energy above the relaxed shape (eV)
C=CCC(C)=S	C5–H12	1.085	1.193	-2.728	0.164
NC#CCc1ccc(C(F)(F)F)cc1	C7–H20	1.080	0.994	3.888	0.153

C=CCC(C)=S

{"atoms": ["C", "C", "C", "C", "C", "S", "H", "H", "H", "H", "H", "H", "H", "H"],
 "positions": [[-0.517, 0.109, -2.119], [0.478, -0.181, -1.285], [0.812, 0.621, -0.057], [0.586, -0.218, 1.18], [-0.834, -0.296, 1.644], [1.802, -1.009, 1.908], [-0.718, -0.501, -2.987], [-1.152, 0.971, -1.957], [1.102, -1.05, -1.463], [0.173, 1.506, -0.022], [1.855, 0.932, -0.088], [-0.961, -1.079, 2.535], [-1.154, 0.692, 1.983], [-1.482, -0.57, 0.809]],
 "forces": [[-0.038, 0.036, 0.004], [0.018, -0.009, 0.007], [-0.026, 0.01, -0.001], [0.045, -0.088, 0.081], [-0.287, -1.629, 1.832], [0.01, 0.011, -0.014], [0.002, -0.011, -0.008], [0.013, -0.019, -0.007], [0.002, 0.002, 0.005], [0.007, 0.003, -0.001], [-0.014, -0.007, 0.007], [0.283, 1.792, -2.037], [-0.012, -0.031, 0.075], [-0.003, -0.061, 0.054]]}

NC#CCc1ccc(C(F)(F)F)cc1

{"atoms": ["N", "C", "C", "C", "C", "C", "C", "C", "C", "F", "F", "F", "C", "C", "H", "H", "H", "H", "H", "H", "H", "H"],
 "positions": [[-2.504, 1.667, 3.726], [-2.341, 1.5, 2.386], [-2.139, 1.321, 1.211], [-1.861, 1.08, -0.202], [-0.583, 0.319, -0.487], [-0.268, 0.004, -1.809], [0.894, -0.686, -2.121], [1.758, -1.069, -1.1], [3.0, -1.849, -1.404], [4.048, -1.411, -0.694], [3.339, -1.781, -2.695], [2.854, -3.15, -1.107], [1.456, -0.764, 0.221], [0.29, -0.072, 0.524], [-2.488, 2.631, 4.016], [-3.312, 1.192, 4.095], [-2.698, 0.535, -0.643], [-1.82, 2.038, -0.725], [-0.938, 0.305, -2.604], [1.113, -0.902, -3.066], [2.131, -1.061, 1.011], [0.051, 0.168, 1.55]],
 "forces": [[0.015, -0.009, -0.017], [0.011, -0.005, -0.024], [-0.007, -0.001, 0.03], [-0.004, 0.006, 0.022], [0.021, -0.011, -0.012], [-0.022, 0.028, 0.098], [-0.77, 0.789, 3.553], [-0.043, 0.027, 0.059], [-0.009, 0.014, 0.049], [0.001, -0.002, 0.004], [-0.017, 0.006, -0.041], [0.0, -0.005, -0.006], [0.04, -0.018, 0.002], [-0.036, 0.006, -0.006], [-0.002, 0.024, 0.006], [-0.019, -0.011, 0.008], [-0.007, -0.002, -0.006], [-0.002, 0.009, -0.009], [0.002, -0.003, -0.004], [0.85, -0.846, -3.698], [-0.003, 0.004, 0.001], [0.003, 0.001, -0.007]]}